Bonds broken and formed, calculated (isolated molecules, 298.15 K, bond dissociation enthalpies in kJ/mol, ±2 kJ/mol)

CC(=O)NC1CCC=CC1Br + chlorine, ClCl → CC(=O)NC1C(Br)C=CCC1Cl + hydrogen chloride, Cl
Broken: C-H in CC(=O)NC1CCC=CC1Br 417.9, Cl-Cl in chlorine, ClCl 242.0
Formed: C-Cl in CC(=O)NC1C(Br)C=CCC1Cl 352.0, H-Cl in hydrogen chloride, Cl 431.1
ΔH = 659.9 - 783.1 = -123.2 kJ/mol

CC(=O)Oc1ccc2cccc(C3CC3)c2c1 + bromine, BrBr → bromocyclopropane, BrC1CC1 + CC(=O)Oc1ccc2cccc(Br)c2c1
Broken: C-C in CC(=O)Oc1ccc2cccc(C3CC3)c2c1 471.6, Br-Br in bromine, BrBr 192.5
Formed: C-Br in bromocyclopropane, BrC1CC1 324.3, C-Br in CC(=O)Oc1ccc2cccc(Br)c2c1 345.0
ΔH = 664.1 - 669.3 = -5.2 kJ/mol

C#CN1CCC(CC)CC1 + chloromethane, CCl → CCC1CCN(C)CC1 + chloroacetylene, C#CCl
Broken: N-C in C#CN1CCC(CC)CC1 482.7, C-Cl in chloromethane, CCl 349.7
Formed: N-C in CCC1CCN(C)CC1 337.7, C-Cl in chloroacetylene, C#CCl 458.6
ΔH = 832.4 - 796.3 = 36.1 kJ/mol